## Calculated bond dissociation enthalpies (gas phase, 298.15 K, ±0.02 eV)

### N#CCC(=O)CCC(=O)CCl

| bond | radicals formed | bond dissociation enthalpy (eV) |
| --- | --- | --- |
| C-Cl | [CH2]C(=O)CCC(=O)CC#N + [Cl] | 3.289 |
| C-C | [CH2]C#N + O=[C]CCC(=O)CCl | 3.323 |
| C-C | [CH2]C(=O)CC#N + [CH2]C(=O)CCl | 3.461 |
| C-C | N#CCC(=O)CC[C]=O + [CH2]Cl | 3.544 |
| C-C | [CH2]CC(=O)CC#N + O=[C]CCl | 3.746 |
| C-C | N#CC[C]=O + [CH2]CC(=O)CCl | 3.857 |
| C-H | N#CCC(=O)CCC(=O)[CH]Cl + [H] | 3.877 |
| C-H | N#C[CH]C(=O)CCC(=O)CCl + [H] | 3.962 |
| C-H | N#CCC(=O)[CH]CC(=O)CCl + [H] | 4.086 |
| C-H | N#CCC(=O)C[CH]C(=O)CCl + [H] | 4.088 |
| C-C | [C]#N + [CH2]C(=O)CCC(=O)CCl | 4.886 |

### N#CCC(=O)CCC(=O)CN

| bond | radicals formed | bond dissociation enthalpy (eV) |
| --- | --- | --- |
| C-H | N#CCC(=O)CCC(=O)[CH]N + [H] | 3.291 |
| C-C | [CH2]C#N + NCC(=O)CC[C]=O | 3.329 |
| C-C | N#CCC(=O)CC[C]=O + [CH2]N | 3.439 |
| C-N | [CH2]C(=O)CCC(=O)CC#N + [NH2] | 3.491 |
| C-C | [CH2]C(=O)CC#N + [CH2]C(=O)CN | 3.494 |
| C-C | [CH2]CC(=O)CC#N + NC[C]=O | 3.728 |
| C-C | N#CC[C]=O + [CH2]CC(=O)CN | 3.863 |
| C-H | N#C[CH]C(=O)CCC(=O)CN + [H] | 3.901 |
| C-H | N#CCC(=O)[CH]CC(=O)CN + [H] | 4.079 |
| C-H | N#CCC(=O)C[CH]C(=O)CN + [H] | 4.108 |
| N-H | N#CCC(=O)CCC(=O)C[NH] + [H] | 4.368 |
| C-C | [C]#N + [CH2]C(=O)CCC(=O)CN | 4.902 |

### N#CCC(=O)CCC(=O)OC(F)(F)F

| bond | radicals formed | bond dissociation enthalpy (eV) |
| --- | --- | --- |
| C-C | [CH2]C#N + O=[C]CCC(=O)OC(F)(F)F | 3.327 |
| C-C | [CH2]C(=O)CC#N + [CH2]C(=O)OC(F)(F)F | 3.519 |
| C-C | N#CC[C]=O + [CH2]CC(=O)OC(F)(F)F | 3.808 |
| C-H | N#C[CH]C(=O)CCC(=O)OC(F)(F)F + [H] | 3.896 |
| C-H | N#CCC(=O)[CH]CC(=O)OC(F)(F)F + [H] | 4.099 |
| C-C | [CH2]CC(=O)CC#N + O=[C]OC(F)(F)F | 4.129 |
| C-H | N#CCC(=O)C[CH]C(=O)OC(F)(F)F + [H] | 4.196 |
| C-O | N#CCC(=O)CCC([O])=O + F[C](F)F | 4.337 |
| C-O | N#CCC(=O)CC[C]=O + [O]C(F)(F)F | 4.525 |
| C-C | [C]#N + [CH2]C(=O)CCC(=O)OC(F)(F)F | 4.888 |
| C-F | N#CCC(=O)CCC(=O)O[C](F)F + [F] | 5.512 |

### N#Cc1ccc(C(=O)CCC(=O)C2CC2)cc1

| bond | radicals formed | bond dissociation enthalpy (eV) |
| --- | --- | --- |
| C-C | [CH2]C(=O)c1ccc(C#N)cc1 + [CH2]C(=O)C1CC1 | 3.490 |
| C-C | [CH2]CC(=O)c1ccc(C#N)cc1 + O=[C]C1CC1 | 3.752 |
| C-C | N#Cc1ccc([C]=O)cc1 + [CH2]CC(=O)C1CC1 | 3.758 |
| C-H | N#Cc1ccc(C(=O)[CH]CC(=O)C2CC2)cc1 + [H] | 4.020 |
| C-H | N#Cc1ccc(C(=O)C[CH]C(=O)C2CC2)cc1 + [H] | 4.051 |
| C-C | N#Cc1ccc(C(=O)CC[C]=O)cc1 + [CH]1CC1 | 4.227 |
| C-C | N#Cc1cc[c]cc1 + O=[C]CCC(=O)C1CC1 | 4.276 |
| C-H | N#Cc1ccc(C(=O)CCC(=O)[C]2CC2)cc1 + [H] | 4.578 |
| C-H | N#Cc1ccc(C(=O)CCC(=O)C2[CH]C2)cc1 + [H] | 4.750 |
| C-H | N#Cc1c[c]c(C(=O)CCC(=O)C2CC2)cc1 + [H] | 4.873 |
| C-H | N#Cc1[c]cc(C(=O)CCC(=O)C2CC2)cc1 + [H] | 4.971 |
| C-C | [C]#N + O=C(CCC(=O)C1CC1)c1cc[c]cc1 | 5.768 |

### NC(=O)C(=O)CCC(=O)C(F)F

| bond | radicals formed | bond dissociation enthalpy (eV) |
| --- | --- | --- |
| C-C | [CH2]C(=O)C(N)=O + [CH2]C(=O)C(F)F | 3.351 |
| C-C | N[C]=O + O=[C]CCC(=O)C(F)F | 3.512 |
| C-C | NC(=O)C(=O)CC[C]=O + F[CH]F | 3.608 |
| C-C | [CH2]CC(=O)C(N)=O + O=[C]C(F)F | 3.828 |
| C-C | NC(=O)[C]=O + [CH2]CC(=O)C(F)F | 3.903 |
| C-H | NC(=O)C(=O)C[CH]C(=O)C(F)F + [H] | 4.010 |
| C-H | NC(=O)C(=O)[CH]CC(=O)C(F)F + [H] | 4.012 |
| C-H | NC(=O)C(=O)CCC(=O)[C](F)F + [H] | 4.089 |
| C-N | [NH2] + O=[C]C(=O)CCC(=O)C(F)F | 4.427 |
| C-F | NC(=O)C(=O)CCC(=O)[CH]F + [F] | 4.682 |
| N-H | [NH]C(=O)C(=O)CCC(=O)C(F)F + [H] | 5.084 |

### NC(=O)C(=O)CCC=O

| bond | radicals formed | bond dissociation enthalpy (eV) |
| --- | --- | --- |
| C-C | [CH2]C(=O)C(N)=O + [CH2]C=O | 3.329 |
| C-C | N[C]=O + O=[C]CCC=O | 3.504 |
| C-C | [CH2]CC(=O)C(N)=O + [CH]=O | 3.661 |
| C-C | NC(=O)[C]=O + [CH2]CC=O | 3.902 |
| C-H | NC(=O)C(=O)CC[C]=O + [H] | 3.912 |
| C-H | NC(=O)C(=O)C[CH]C=O + [H] | 3.987 |
| C-H | NC(=O)C(=O)[CH]CC=O + [H] | 3.996 |
| C-N | [NH2] + O=[C]C(=O)CCC=O | 4.416 |
| N-H | [NH]C(=O)C(=O)CCC=O + [H] | 5.071 |